## Bond strengths (calculated, gas phase, 298.15 K, ±2 kJ/mol)

### NC(C(=O)OCC=O)c1ccccc1

bond  radicals formed                   bond dissociation enthalpy (kJ/mol)
C-N   [NH2] + O=CCOC(=O)[CH]c1ccccc1    293.0
C-C   N[CH]c1ccccc1 + O=[C]OCC=O        315.4
C-O   NC([C]=O)c1ccccc1 + [O]CC=O       418.2
C-O   NC(C([O])=O)c1ccccc1 + [CH2]C=O   335.4
C-C   [CH2]OC(=O)C(N)c1ccccc1 + [CH]=O  339.1
C-C   N[CH]C(=O)OCC=O + [c]1ccccc1      342.3
N-H   [NH]C(C(=O)OCC=O)c1ccccc1 + [H]   423.4
C-H   N[C](C(=O)OCC=O)c1ccccc1 + [H]    308.7
C-H   NC(C(=O)O[CH]C=O)c1ccccc1 + [H]   370.9
C-H   NC(C(=O)OC[C]=O)c1ccccc1 + [H]    374.1
C-H   NC(C(=O)OCC=O)c1[c]cccc1 + [H]    472.3
C-H   NC(C(=O)OCC=O)c1c[c]ccc1 + [H]    471.3
C-H   NC(C(=O)OCC=O)c1cc[c]cc1 + [H]    471.9

### NC(C(=O)OCCO)C(F)(F)F

bond  radicals formed                   bond dissociation enthalpy (kJ/mol)
C-N   [NH2] + O=C([CH]C(F)(F)F)OCCO     361.2
C-C   N[CH]C(F)(F)F + O=[C]OCCO         345.5
C-O   NC([C]=O)C(F)(F)F + [O]CCO        421.8
C-O   NC(C([O])=O)C(F)(F)F + [CH2]CO    388.2
C-C   [CH2]OC(=O)C(N)C(F)(F)F + [CH2]O  368.5
C-O   [CH2]COC(=O)C(N)C(F)(F)F + [OH]   400.3
C-C   N[CH]C(=O)OCCO + F[C](F)F         323.9
C-F   NC([C](F)F)C(=O)OCCO + [F]        532.9
N-H   [NH]C(C(=O)OCCO)C(F)(F)F + [H]    438.1
C-H   N[C](C(=O)OCCO)C(F)(F)F + [H]     341.1
C-H   NC(C(=O)O[CH]CO)C(F)(F)F + [H]    417.9
C-H   NC(C(=O)OC[CH]O)C(F)(F)F + [H]    386.8
O-H   NC(C(=O)OCC[O])C(F)(F)F + [H]     448.3